Acidities, calculated (gas phase, 298.15 K, machine-learned potential, ±0.02 eV)

**C=CCC(=O)C=CNC(C)=O**

ion formed                atom  deprotonation enthalpy (eV)
C=CCC(=O)C=C[N-]C(C)=O    N     14.842
C=C[CH-]C(=O)C=CNC(C)=O   C     14.922
C=CCC(=O)C=CNC([CH2-])=O  C     15.503

**C#Cc1cnc(C(F)(F)F)cn1**

ion formed                atom  deprotonation enthalpy (eV)
[C-]#Cc1cnc(C(F)(F)F)cn1  C     15.398

**COc1oc(SC)cc1S**

ion formed         atom  deprotonation enthalpy (eV)
COc1oc(SC)cc1[S-]  S     14.647

**CCC1CN(N)CCO1**

ion formed         atom  deprotonation enthalpy (eV)
CCC1CN([NH-])CCO1  N     16.847

**NCC1C(=O)NC(=O)C1C=O**

ion formed               atom  deprotonation enthalpy (eV)
NCC1C(=O)NC(=O)[C-]1C=O  C     14.195
NCC1C(=O)[N-]C(=O)C1C=O  N     14.470
NC[C-]1C(=O)NC(=O)C1C=O  C     15.201

**CC(=O)C(C)C#N**

ion formed          atom  deprotonation enthalpy (eV)
CC(=O)[C-](C)C#N    C     14.661
[CH2-]C(=O)C(C)C#N  C     15.341

**FC(F)(F)NC(=S)Nc1ccc(Cl)cc1**

ion formed                      atom  deprotonation enthalpy (eV)
FC(F)(F)[N-]C(=S)Nc1ccc(Cl)cc1  N     13.837
FC(F)(F)NC(=S)[N-]c1ccc(Cl)cc1  N     14.009

**CC(=O)CNS(=O)(=O)c1cccc(C=O)c1**

ion formed                           atom  deprotonation enthalpy (eV)
CC(=O)C[N-]S(=O)(=O)c1cccc(C=O)c1    N     14.361
CC(=O)[CH-]NS(=O)(=O)c1cccc(C=O)c1   C     14.676
[CH2-]C(=O)CNS(=O)(=O)c1cccc(C=O)c1  C     14.910

**NN1CCC(Cc2ccccc2)CC1=O**

ion formed                  atom  deprotonation enthalpy (eV)
NN1CCC(Cc2ccccc2)[CH-]C1=O  C     16.005
[NH-]N1CCC(Cc2ccccc2)CC1=O  N     16.280